Bonds broken and formed (calculated, gas phase, 298.15 K, bond dissociation enthalpies in kJ/mol, machine-learned potential, ±2 kJ/mol)

CC(=O)COC(=O)c1cccc(C=O)c1 + chloromethane (CCl) -> methane (C) + CC(=O)C(Cl)OC(=O)c1cccc(C=O)c1: ΔH -10.6 kJ/mol
  broken: H-C in CC(=O)COC(=O)c1cccc(C=O)c1 376.1, C-Cl in chloromethane (CCl) 349.7
  formed: H-C in methane (C) 438.0, C-Cl in CC(=O)C(Cl)OC(=O)c1cccc(C=O)c1 298.4

COc1cccc(C(=O)OCC(C)=O)c1 + ammonia (N) -> COc1cccc(N)c1 + CC(=O)COC=O: ΔH 51.2 kJ/mol
  broken: C-C in COc1cccc(C(=O)OCC(C)=O)c1 457.3, N-H in ammonia (N) 448.6
  formed: C-N in COc1cccc(N)c1 435.1, C-H in CC(=O)COC=O 419.6

Nc1ccc(C[SiH3])cc1 + hydrogen bromide (Br) -> [SiH3]CBr + aniline (Nc1ccccc1): ΔH 32.7 kJ/mol
  broken: C-C in Nc1ccc(C[SiH3])cc1 425.5, Br-H in hydrogen bromide (Br) 364.7
  formed: C-Br in [SiH3]CBr 282.0, C-H in aniline (Nc1ccccc1) 475.5

COC(CF)(CCF)OC + hydrogen ([H][H]) -> hydrogen fluoride (F) + COC(C)(CCF)OC: ΔH -98.0 kJ/mol
  broken: F-C in COC(CF)(CCF)OC 469.8, H-H in hydrogen ([H][H]) 435.4
  formed: F-H in hydrogen fluoride (F) 570.3, C-H in COC(C)(CCF)OC 432.9

CC=C=Cc1ccc(C#N)cc1 + hydrogen chloride (Cl) -> chloromethane (CCl) + C=C=Cc1ccc(C#N)cc1: ΔH 39.3 kJ/mol
  broken: C-C in CC=C=Cc1ccc(C#N)cc1 309.9, Cl-H in hydrogen chloride (Cl) 431.1
  formed: C-Cl in chloromethane (CCl) 349.7, C-H in C=C=Cc1ccc(C#N)cc1 352.0